# Calculated bonds broken and formed (gas phase, 298.15 K, bond dissociation enthalpies in kJ/mol, ±3 kJ/mol)

CC(C)(C)c1cc[nH]c1[Si](C)(C)CN + hydrogen chloride (Cl) → CC(C)(C)c1cc[nH]c1[Si](C)(CN)CCl + hydrogen ([H][H]): ΔH 78 kJ/mol
  broken: C-H in CC(C)(C)c1cc[nH]c1[Si](C)(C)CN 420, Cl-H in hydrogen chloride (Cl) 431
  formed: C-Cl in CC(C)(C)c1cc[nH]c1[Si](C)(CN)CCl 338, H-H in hydrogen ([H][H]) 435